# Calculated torsional energies (gas phase, the rest relaxed at each angle, atoms numbered as in the SMILES, hydrogens last, from a machine-learned potential, ±0.4 kJ/mol)

## C[C@@H](Cl)c1ccc(F)cc1

C1-C2-C4-C5 angle (degrees): energy (kJ/mol)
- 0: 4
- 30: 8
- 60: 6
- 90: 1
- 120: 0
- 150: 2
- 180: 4
- 210: 8
- 240: 6
- 270: 2
- 300: 0
- 330: 2

## C[C@@H](O)c1ccc(F)cc1

- 0: 10
- 30: 14
- 60: 5
- 90: 0
- 120: 1
- 150: 6
- 180: 10
- 210: 13
- 240: 5
- 270: 1
- 300: 1
- 330: 6

## C[C@@H](Br)[N+](=O)[O-]

C1-C2-N4-O5 angle (degrees): energy (kJ/mol)
- 0: 4
- 30: 7
- 60: 5
- 90: 2
- 120: 0
- 150: 0
- 180: 4
- 210: 7
- 240: 5
- 270: 2
- 300: 0
- 330: 0